Computed interaction energies (gas phase, molecules kept rigid in the shapes that they have in contact, zero with the same shapes far apart, ±0.1 kcal/mol)

thiophene, c1ccsc1 and pyridine, c1ccncc1, S···C

distance (Å)	interaction energy (kcal/mol)
3.31	-1.5
3.51	-2.6
3.71	-2.9
3.91	-2.8
4.11	-2.4
4.41	-1.8
4.71	-1.4
5.21	-0.7
5.71	-0.4
6.71	-0.1
7.71	0.0
9.71	0.0

N[C@@H]1C=COC1 and bromomethane, CBr, C···Br

distance (Å)	interaction energy (kcal/mol)
3.51	-1.1
3.71	-2.7
3.91	-3.1
4.11	-2.9
4.31	-2.5
4.61	-1.9
4.91	-1.4
5.41	-0.9
5.91	-0.5
6.91	-0.2
7.91	-0.1
9.91	0.0